## Computed conformers (gas phase, atoms numbered as in the SMILES, hydrogens last, machine-learned potential, ±0.004 eV)

### CC(=O)O/N=C\C=C\c1ccc(N)cc1

conformer: shape | energy above the lowest (eV)
1: C1-C2-O4-N5 1°; C2-O4-N5-C6 -178°; N5-C6-C7-C8 180°; C7-C8-C9-C10 0°; C11-C12-N13-H24 158° | 0.000
2: C1-C2-O4-N5 -180°; C2-O4-N5-C6 -179°; N5-C6-C7-C8 180°; C7-C8-C9-C10 178°; C11-C12-N13-H24 -26° | 0.049
3: C1-C2-O4-N5 -177°; C2-O4-N5-C6 -177°; N5-C6-C7-C8 179°; C7-C8-C9-C10 177°; C11-C12-N13-H24 -24° | 0.050
4: C1-C2-O4-N5 -179°; C2-O4-N5-C6 -177°; N5-C6-C7-C8 -179°; C7-C8-C9-C10 4°; C11-C12-N13-H24 -26° | 0.061

### O=C(Nc1cnnnc1)[C@@H]1NCC[C@@H]1[N+](=O)[O-]

1: O1-C2-N3-C4 -5°; C2-N3-C4-C5 4°; O1-C2-C10-N11 176°; C13-C14-N15-O16 100°; hydrogen bond N3-H···N11 2.11 Å | 0.000
2: O1-C2-N3-C4 0°; C2-N3-C4-C5 176°; O1-C2-C10-N11 157°; C13-C14-N15-O16 99° | 0.038
3: O1-C2-N3-C4 -4°; C2-N3-C4-C5 2°; O1-C2-C10-N11 -158°; C13-C14-N15-O16 153°; hydrogen bond N3-H···N11 2.16 Å | 0.068
4: O1-C2-N3-C4 -5°; C2-N3-C4-C5 5°; O1-C2-C10-N11 -171°; C13-C14-N15-O16 -63°; hydrogen bond N3-H···N11 2.13 Å | 0.090

### O=C(Nc1cnnnc1)[C@@H]1NCC[C@H]1[N+](=O)[O-]

1: O1-C2-N3-C4 2°; C2-N3-C4-C5 0°; O1-C2-C10-N11 170°; C13-C14-N15-O16 99°; hydrogen bond N3-H···N11 2.06 Å | 0.000
2: O1-C2-N3-C4 1°; C2-N3-C4-C5 1°; O1-C2-C10-N11 156°; C13-C14-N15-O16 49°; hydrogen bond N3-H···N11 2.10 Å | 0.007
3: O1-C2-N3-C4 2°; C2-N3-C4-C5 -6°; O1-C2-C10-N11 14°; C13-C14-N15-O16 -1°; hydrogen bond N3-H···O17 2.16 Å | 0.082
4: O1-C2-N3-C4 0°; C2-N3-C4-C5 1°; O1-C2-C10-N11 1°; C13-C14-N15-O16 172°; hydrogen bond N3-H···O16 2.02 Å | 0.093
5: O1-C2-N3-C4 2°; C2-N3-C4-C5 -2°; O1-C2-C10-N11 144°; C13-C14-N15-O16 66° | 0.207

### COC(=O)C(C)C

1: C1-O2-C3-O4 -1°; O2-C3-C5-C6 -78° | 0.000
2: C1-O2-C3-O4 0°; O2-C3-C5-C6 62° | 0.028

17
COC(=O)C(C)C conformer 1, 0.000 eV
C -0.031 2.764 0.555
O 0.553 1.499 0.229
C -0.259 0.444 0.423
O -1.378 0.547 0.856
C 0.403 -0.841 -0.012
C 0.340 -0.929 -1.538
C -0.261 -2.040 0.644
H -0.919 2.938 -0.047
H 0.732 3.502 0.335
H -0.305 2.794 1.606
H 1.450 -0.777 0.288
H 0.831 -1.839 -1.879
H 0.832 -0.077 -2.004
H -0.698 -0.958 -1.870
H 0.241 -2.955 0.334
H -0.222 -1.973 1.729
H -1.308 -2.100 0.352

17
COC(=O)C(C)C conformer 2, 0.028 eV
C 1.555 0.630 -2.036
O 0.707 0.017 -1.060
C 0.313 0.838 -0.070
O 0.644 1.995 -0.007
C -0.575 0.129 0.923
C 0.176 -1.013 1.603
C -1.848 -0.374 0.247
H 2.465 0.998 -1.569
H 1.042 1.461 -2.514
H 1.781 -0.147 -2.756
H -0.832 0.885 1.663
H -0.458 -1.469 2.361
H 1.085 -0.659 2.088
H 0.448 -1.778 0.877
H -2.508 -0.818 0.991
H -2.385 0.437 -0.243
H -1.611 -1.131 -0.499

### aminomethylacetylene, C#CCN

1: C2-C3-N4-H8 -58° | 0.000
2: C2-C3-N4-H8 59° | 0.065

9
C#CCN conformer 1, 0.000 eV
C 1.069 1.062 -1.398
C 0.280 0.670 -0.573
C -0.654 0.147 0.434
N -0.358 -1.201 0.912
H 1.761 1.411 -2.123
H -1.662 0.152 0.020
H -0.666 0.820 1.290
H -0.341 -1.840 0.128
H 0.572 -1.220 1.310

9
C#CCN conformer 2, 0.065 eV
C -1.187 0.877 1.564
C -0.713 0.252 0.650
C -0.106 -0.514 -0.438
N 1.079 0.174 -0.950
H -1.612 1.435 2.361
H -0.826 -0.601 -1.251
H 0.091 -1.527 -0.072
H 1.751 0.298 -0.205
H 1.523 -0.394 -1.659

### BrC/C=C\CBr

1: Br1-C2-C3-C4 102°; C3-C4-C5-Br6 102° | 0.000
2: Br1-C2-C3-C4 114°; C3-C4-C5-Br6 -115° | 0.030

12
BrC/C=C\CBr conformer 1, 0.000 eV
Br 2.010 -0.807 -1.978
C 1.126 -1.056 -0.245
C 0.950 0.247 0.441
C -0.195 0.934 0.499
C -1.459 0.537 -0.169
Br -2.696 -0.269 1.122
H 1.784 -1.718 0.308
H 0.194 -1.565 -0.460
H 1.827 0.653 0.929
H -0.225 1.853 1.069
H -1.992 1.393 -0.566
H -1.325 -0.202 -0.950

12
BrC/C=C\CBr conformer 2, 0.030 eV
Br 2.526 1.365 0.919
C 0.588 1.346 0.639
C 0.277 0.752 -0.684
C -0.370 -0.398 -0.901
C -0.907 -1.312 0.136
Br 0.053 -3.018 0.078
H 0.177 0.800 1.479
H 0.292 2.388 0.698
H 0.623 1.316 -1.540
H -0.521 -0.717 -1.925
H -0.794 -0.948 1.149
H -1.944 -1.574 -0.047